Calculated electron affinities of radicals (gas phase, 298.15 K, ±1.9 kJ/mol)

radical: anion, electron affinity (kJ/mol)
CC#CC[C](N)C=O: CC#CC[C-](N)C=O, 114.1
CC#CCC([NH])C=O: CC#CCC([NH-])C=O, 162.5
C=CCC[C](C=O)CC: C=CCC[C-](C=O)CC, 162.5
CC#C[C](C)C=O: CC#C[C-](C)C=O, 174.2
CC#CC[CH]C=O: CC#CC[CH-]C=O, 181.1
C=CC[C](C=O)Cc1ccco1: C=CC[C-](C=O)Cc1ccco1, 187.9
CC#CC[C](Cl)C=O: CC#CC[C-](Cl)C=O, 201.6
CC#C[C](C=O)CCF: CC#C[C-](C=O)CCF, 207.2
CC#C[C](C=O)CS: CC#C[C-](C=O)CS, 211.4
CC#CC[C](C=O)[Si](C)(C)C: CC#CC[C-](C=O)[Si](C)(C)C, 217.1
[CH2]C(=O)C(C)C=O: [CH2-]C(=O)C(C)C=O, 219.9
CC#CC(C=O)C[S]: CC#CC(C=O)C[S-], 237.8
C[C](C=O)C(C)=O: CC(=O)[C-](C)C=O, 254.3
CC#CC[C](C=O)C(=O)O: CC#CC[C-](C=O)C(=O)O, 308.1
CC#CCC(C=O)C([O])=O: CC#CCC(C=O)C(=O)[O-], 389.1